## Reaction energies (calculated, gas phase, 298.15 K, ±0.5 to 1.1 kcal/mol)

reaction	type	ΔH (kcal/mol)
CS(=O)(=O)CSSCCO ⇌ C=CSSCS(C)(=O)=O + water (O)	loss of water	11.3
CS(=O)(=O)CSSCCO ⇌ CS(=O)(=O)CSSCC=O + hydrogen ([H][H])	loss of hydrogen from the alcohol	18.7
CS(=O)(=O)CSSCCO + methane (C) ⇌ CCSSCS(C)(=O)=O + methanol (CO)	exchange of groups with methane	7.2
CS(=O)(=O)CSSCCO + chlorine (ClCl) ⇌ CS(=O)(=O)CSSCC(O)Cl + hydrogen chloride (Cl)	chlorination of a saturated carbon	-30.1
CS(=O)(=O)CSSCCO + chlorine (ClCl) ⇌ CS(=O)(=O)C(Cl)SSCCO + hydrogen chloride (Cl)	chlorination of a saturated carbon	-24.5
CS(=O)(=O)CSSCCO + methane (C) ⇌ ethanol (CCO) + CSSCS(C)(=O)=O	exchange of groups with methane	5.6
CS(=O)(=O)CSSCCO + hydrogen ([H][H]) ⇌ CS(=O)(=O)CS + OCCS	cleavage of the disulfide with hydrogen	-4.3
NC1CN(C(=O)O)CCO1 + chlorine (ClCl) ⇌ NC1(Cl)CN(C(=O)O)CCO1 + hydrogen chloride (Cl)	chlorination of a saturated carbon	-34.2
NC1CN(C(=O)O)CCO1 + chlorine (ClCl) ⇌ NC1CN(C(=O)O)CC(Cl)O1 + hydrogen chloride (Cl)	chlorination of a saturated carbon	-32.6
NC1CN(C(=O)O)CCO1 + methanol (CO) ⇌ COC(=O)N1CCOC(N)C1 + water (O)	esterification with methanol	-4.3
NC1CN(C(=O)O)CCO1 + methylamine (CN) ⇌ CNC(=O)N1CCOC(N)C1 + water (O)	condensation of the acid with methylamine	-3.1
C=CC=CC(=O)c1ccco1 + nitric acid (O[N+](=O)[O-]) ⇌ C=CC=CC(=O)c1ccc([N+](=O)[O-])o1 + water (O)	nitration of the aromatic ring with nitric acid	-24.4
C=CC=CC(=O)c1ccco1 + hydrogen ([H][H]) ⇌ CCC=CC(=O)c1ccco1	hydrogenation of the C=C bond	-26.4
C=CC=CC(=O)c1ccco1 + hydrogen cyanide (C#N) ⇌ C=CC=CC(O)(C#N)c1ccco1	addition of hydrogen cyanide to the carbonyl group	-2.9
C=CC=CC(=O)c1ccco1 + water (O) ⇌ CC(O)C=CC(=O)c1ccco1	addition of water to the C=C bond	-7.5
C=CC=CC(=O)c1ccco1 + bromine (BrBr) ⇌ C=CC(Br)C(Br)C(=O)c1ccco1	addition of bromine to the C=C bond	-19.1
C=CC=CC(=O)c1ccco1 + nitric acid (O[N+](=O)[O-]) ⇌ C=CC=CC(=O)c1cc([N+](=O)[O-])co1 + water (O)	nitration of the aromatic ring with nitric acid	-25.6
C=CC=CC(=O)c1ccco1 + hydrogen ([H][H]) ⇌ C=CC=CC(O)c1ccco1	hydrogenation of the C=O bond	-9.4
C=CC=CC(=O)c1ccco1 + hydrogen bromide (Br) ⇌ CC(Br)C=CC(=O)c1ccco1	addition of hydrogen bromide to the C=C bond	-14.2
CC(C)(C)C(Oc1ccccc1)c1nn[nH]c1O + nitric acid (O[N+](=O)[O-]) ⇌ CC(C)(C)C(Oc1ccccc1[N+](=O)[O-])c1nn[nH]c1O + water (O)	nitration of the aromatic ring with nitric acid	-30.1
CC(C)(C)C(Oc1ccccc1)c1nn[nH]c1O + nitric acid (O[N+](=O)[O-]) ⇌ CC(C)(C)C(Oc1ccc([N+](=O)[O-])cc1)c1nn[nH]c1O + water (O)	nitration of the aromatic ring with nitric acid	-30.9
CC(C)(C)C(Oc1ccccc1)c1nn[nH]c1O + chlorine (ClCl) ⇌ CC(C)(CCl)C(Oc1ccccc1)c1nn[nH]c1O + hydrogen chloride (Cl)	chlorination of a saturated carbon	-28.6
CC(C)(C)C(Oc1ccccc1)c1nn[nH]c1O + chlorine (ClCl) ⇌ CC(C)(C)C(Oc1ccccc1Cl)c1nn[nH]c1O + hydrogen chloride (Cl)	chlorination of the aromatic ring	-29.0
CC(C)(C)C(Oc1ccccc1)c1nn[nH]c1O + chlorine (ClCl) ⇌ CC(C)(C)C(Oc1ccc(Cl)cc1)c1nn[nH]c1O + hydrogen chloride (Cl)	chlorination of the aromatic ring	-28.8
CC(C)(C)C(Oc1ccccc1)c1nn[nH]c1O + methane (C) ⇌ CC(C)(C)COc1ccccc1 + Cc1nn[nH]c1O	exchange of groups with methane	8.9
CC(C)(C)C(Oc1ccccc1)c1nn[nH]c1O + methane (C) ⇌ neopentane (CC(C)(C)C) + Oc1[nH]nnc1COc1ccccc1	exchange of groups with methane	7.6
CC(C)(C)C(Oc1ccccc1)c1nn[nH]c1O + chlorine (ClCl) ⇌ CC(C)(C)C(Cl)(Oc1ccccc1)c1nn[nH]c1O + hydrogen chloride (Cl)	chlorination of a saturated carbon	-27.5
CS(=O)(=O)c1c[nH]c2cc(C(=O)O)ccc12 + methane (C) ⇌ Cc1ccc2c(S(C)(=O)=O)c[nH]c2c1 + formic acid (O=CO)	exchange of groups with methane	10.5
CS(=O)(=O)c1c[nH]c2cc(C(=O)O)ccc12 + chlorine (ClCl) ⇌ CS(=O)(=O)c1c(Cl)[nH]c2cc(C(=O)O)ccc12 + hydrogen chloride (Cl)	chlorination of the aromatic ring	-24.7
CS(=O)(=O)c1c[nH]c2cc(C(=O)O)ccc12 + chlorine (ClCl) ⇌ O=C(O)c1ccc2c(S(=O)(=O)CCl)c[nH]c2c1 + hydrogen chloride (Cl)	chlorination of a saturated carbon	-23.7
CS(=O)(=O)c1c[nH]c2cc(C(=O)O)ccc12 + chlorine (ClCl) ⇌ CS(=O)(=O)c1c[nH]c2cc(C(=O)O)c(Cl)cc12 + hydrogen chloride (Cl)	chlorination of the aromatic ring	-22.5
CS(=O)(=O)c1c[nH]c2cc(C(=O)O)ccc12 + methanol (CO) ⇌ COC(=O)c1ccc2c(S(C)(=O)=O)c[nH]c2c1 + water (O)	esterification with methanol	-5.0
CS(=O)(=O)c1c[nH]c2cc(C(=O)O)ccc12 + nitric acid (O[N+](=O)[O-]) ⇌ CS(=O)(=O)c1c[nH]c2c([N+](=O)[O-])c(C(=O)O)ccc12 + water (O)	nitration of the aromatic ring with nitric acid	-23.3
CS(=O)(=O)c1c[nH]c2cc(C(=O)O)ccc12 + nitric acid (O[N+](=O)[O-]) ⇌ CS(=O)(=O)c1c([N+](=O)[O-])[nH]c2cc(C(=O)O)ccc12 + water (O)	nitration of the aromatic ring with nitric acid	-21.5
CS(=O)(=O)c1c[nH]c2cc(C(=O)O)ccc12 ⇌ CS(=O)(=O)c1c[nH]c2ccccc12 + carbon dioxide (O=C=O)	loss of carbon dioxide	-3.5
COCS(=O)(=O)NCF + chlorine (ClCl) ⇌ COC(Cl)S(=O)(=O)NCF + hydrogen chloride (Cl)	chlorination of a saturated carbon	-27.1
COCS(=O)(=O)NCF + chlorine (ClCl) ⇌ O=S(=O)(COCCl)NCF + hydrogen chloride (Cl)	chlorination of a saturated carbon	-29.3
Clc1cnc(Cc2ccccc2)cn1 + nitric acid (O[N+](=O)[O-]) ⇌ O=[N+]([O-])c1nc(Cl)cnc1Cc1ccccc1 + water (O)	nitration of the aromatic ring with nitric acid	-24.7
Clc1cnc(Cc2ccccc2)cn1 + chlorine (ClCl) ⇌ Clc1cnc(C(Cl)c2ccccc2)cn1 + hydrogen chloride (Cl)	chlorination of a saturated carbon	-26.9
Clc1cnc(Cc2ccccc2)cn1 + chlorine (ClCl) ⇌ Clc1ccc(Cc2cnc(Cl)cn2)cc1 + hydrogen chloride (Cl)	chlorination of the aromatic ring	-29.3
Clc1cnc(Cc2ccccc2)cn1 + chlorine (ClCl) ⇌ Clc1cccc(Cc2cnc(Cl)cn2)c1 + hydrogen chloride (Cl)	chlorination of the aromatic ring	-29.4
Clc1cnc(Cc2ccccc2)cn1 + nitric acid (O[N+](=O)[O-]) ⇌ O=[N+]([O-])c1cccc(Cc2cnc(Cl)cn2)c1 + water (O)	nitration of the aromatic ring with nitric acid	-30.4
C=C=CCC(C)C + hydrogen bromide (Br) ⇌ CC(Br)=CCC(C)C	addition of hydrogen bromide to the C=C bond	-30.2
C=C=CCC(C)C + water (O) ⇌ C=C(O)CCC(C)C	addition of water to the C=C bond	-25.9
C=C=CCC(C)C + hydrogen bromide (Br) ⇌ C=C(Br)CCC(C)C	addition of hydrogen bromide to the C=C bond	-27.5
C=C=CCC(C)C + bromine (BrBr) ⇌ C=C(Br)C(Br)CC(C)C	addition of bromine to the C=C bond	-38.3
C=C=CCC(C)C + hydrogen chloride (Cl) ⇌ C=CC(Cl)CC(C)C	addition of hydrogen chloride to the C=C bond	-25.3
C=C=CCC(C)C + hydrogen chloride (Cl) ⇌ C=C(Cl)CCC(C)C	addition of hydrogen chloride to the C=C bond	-26.4
C=C=CCC(C)C + bromine (BrBr) ⇌ CC(C)CC=C(Br)CBr	addition of bromine to the C=C bond	-39.2
C=C=CCC(C)C + chlorine (ClCl) ⇌ C=C=CC(Cl)C(C)C + hydrogen chloride (Cl)	chlorination of a saturated carbon	-30.3